## Electron affinities of radicals (calculated, gas phase, 298.15 K, machine-learned potential, ±0.6 kcal/mol)

| radical | anion | electron affinity (kcal/mol) |
| --- | --- | --- |
| [O]C(=CCO)Cc1ccc([N+](=O)[O-])cc1 | O=[N+]([O-])c1ccc(CC([O-])=CCO)cc1 | 62.9 |